# Conformers of c1c[nH]c(CC[C@@H]2OC[C@@H]3CNCS[C@@H]3O2)n1, calculated (isolated molecules, atoms numbered as in the SMILES, hydrogens last, ±0.004 eV)

conformer  shape                                                                                  ΔE (eV)
1          N3-C4-C5-C6 -81°; C4-C5-C6-C7 87°; C5-C6-C7-O8 60°; hydrogen bond N3-H···N12 2.15 Å    0.000
2          N3-C4-C5-C6 75°; C4-C5-C6-C7 -89°; C5-C6-C7-O8 -177°; hydrogen bond N3-H···O16 2.11 Å  0.037
3          N3-C4-C5-C6 71°; C4-C5-C6-C7 -90°; C5-C6-C7-O8 -175°; hydrogen bond N3-H···O16 2.07 Å  0.037
4          N3-C4-C5-C6 31°; C4-C5-C6-C7 65°; C5-C6-C7-O8 54°                                      0.077